Distorted molecules: computed positions (Å), displacements from the relaxed shape (Å), forces (kJ/mol/Å, ±0.9) and work on the way back, half of force times distance (kJ/mol); atoms in the order of the SMILES, hydrogens last

**C=C(C)C[C@H](O)C1CC1**

23
positions, displacements, forces, work
C -2.628 0.837 -0.402 0.057 0.011 -0.038 -87.8 291.9 661.2 13.5
C -1.771 0.453 0.675 0.021 -0.116 0.078 -288.0 160.3 -488.9 31.4
C -1.756 1.189 1.904 0.010 -0.152 0.020 -298.7 404.9 298.2 29.3
C -0.710 -0.525 0.370 0.017 -0.050 -0.046 -75.0 -21.0 -49.8 -1.0
C 0.589 0.077 -0.019 -0.036 -0.073 -0.078 249.8 306.2 264.6 26.0
O 0.497 0.884 -1.212 -0.037 0.017 -0.051 -87.0 -9.9 60.0 0.0
C 1.752 -0.971 -0.064 0.065 -0.063 0.020 -340.5 209.7 -64.4 18.3
C 2.861 -0.788 -0.947 -0.013 -0.105 0.024 261.2 159.9 -122.4 11.6
C 1.696 -1.786 -1.253 -0.121 -0.102 0.109 103.5 126.8 -390.6 34.0
H -2.697 0.292 -1.218 0.005 0.040 0.063 8.8 -236.7 -375.3 16.5
H -3.571 1.607 -0.259 -0.140 0.006 -0.014 267.2 -180.1 -11.9 19.2
H -0.932 1.890 1.989 -0.123 0.043 -0.030 84.1 -66.4 36.4 7.1
H -2.596 2.136 1.956 -0.039 0.049 0.040 150.3 -267.3 -62.1 10.7
H -2.021 0.685 2.888 -0.131 0.019 0.156 89.5 12.9 -129.1 15.8
H -0.588 -0.978 1.310 0.021 0.076 -0.025 58.4 -148.9 96.2 6.2
H -1.049 -1.204 -0.422 -0.051 -0.042 -0.035 15.7 -11.5 34.2 0.8
H 0.954 0.846 0.959 0.028 0.010 0.099 -102.8 -173.4 -246.5 14.5
H -0.357 1.423 -1.200 -0.048 0.092 -0.043 152.1 -127.4 33.6 10.2
H 1.826 -1.556 0.762 -0.041 -0.101 -0.070 37.4 -93.9 268.6 5.4
H 2.819 0.202 -1.547 -0.078 -0.036 -0.017 21.3 -189.2 96.3 -1.8
H 3.932 -1.091 -0.645 0.101 -0.035 -0.008 -198.0 23.1 -49.6 10.2
H 2.007 -2.828 -1.316 -0.048 -0.094 -0.023 -56.5 31.8 3.9 0.2
H 1.190 -1.206 -2.125 0.025 0.195 0.049 35.2 -201.9 137.7 15.9

Sum of the work: 294.0 kJ/mol. Energy above the relaxed shape: 307.4 kJ/mol

**C=C[C@H](OC(C)=N)c1ccccc1**

26
positions, displacements, forces, work
C -2.356 2.134 0.653 0.003 0.034 -0.072 -134.0 -607.7 495.8 28.4
C -1.702 1.012 1.178 0.090 0.021 -0.018 -624.9 320.4 29.6 25.0
C -0.428 0.600 0.959 -0.036 0.061 0.045 545.6 -224.2 -248.0 22.2
O 0.271 1.459 0.042 0.056 -0.040 0.005 -165.1 92.3 -35.1 6.6
C 1.593 1.516 0.056 0.031 -0.037 0.012 -161.2 256.6 -284.4 9.0
C 2.054 2.521 -0.959 0.013 0.001 0.036 -32.2 -16.7 -30.8 0.8
N 2.264 0.840 0.794 0.013 -0.009 -0.050 328.2 -262.5 337.9 5.1
C -0.344 -0.771 0.305 0.024 0.064 0.022 7.8 -207.7 48.8 6.0
C 0.378 -1.851 0.853 0.036 0.022 -0.022 -60.6 -109.9 -69.3 1.5
C 0.325 -3.198 0.226 -0.026 -0.060 -0.066 156.8 375.3 415.1 27.0
C -0.376 -3.398 -0.877 -0.036 -0.034 0.015 -13.5 -104.4 -171.1 -0.7
C -1.022 -2.337 -1.475 0.022 -0.013 0.018 -104.0 109.6 -40.7 2.2
C -1.057 -1.065 -0.852 0.005 0.000 0.052 -1.9 -99.8 -121.2 3.2
H -3.348 2.320 1.056 0.032 -0.025 0.077 13.8 10.9 -49.5 1.8
H -1.866 2.764 0.114 -0.051 -0.012 0.031 258.8 369.1 -324.0 13.8
H -2.260 0.310 1.827 0.094 -0.009 -0.006 14.4 63.1 -34.6 -0.5
H 0.209 0.518 1.806 0.026 0.010 -0.034 24.8 10.7 121.3 1.7
H 1.727 2.181 -1.965 -0.054 0.035 0.019 33.6 25.1 57.6 -0.1
H 1.515 3.455 -0.739 -0.031 -0.025 0.126 55.0 -12.4 -20.8 2.0
H 3.149 2.593 -0.898 0.032 -0.060 0.035 -47.6 31.2 -20.1 2.0
H 3.265 1.056 0.740 0.028 0.018 0.035 -56.9 -21.8 -11.9 1.2
H 0.921 -1.692 1.787 0.017 -0.009 0.009 -1.9 -20.6 -38.2 0.1
H 0.867 -3.931 0.785 -0.039 0.010 0.027 14.8 -58.7 -16.8 0.8
H -0.289 -4.389 -1.300 0.041 -0.044 0.047 -51.3 3.1 -38.4 2.0
H -1.571 -2.522 -2.416 0.013 -0.026 -0.002 30.3 37.5 64.0 0.4
H -1.620 -0.299 -1.340 -0.002 -0.042 0.020 -28.8 41.5 -15.0 1.0

Sum of the work: 162.5 kJ/mol. Energy above the relaxed shape: 155.0 kJ/mol

**C=Cc1cccnc1OC(C)=O**

21
positions, displacements, forces, work
C -2.162 -2.096 0.099 -0.045 -0.068 -0.017 9.6 179.6 -84.8 5.6
C -1.289 -1.194 0.556 -0.037 -0.078 -0.013 119.7 185.8 82.2 10.0
C -0.969 0.174 -0.049 0.020 0.000 0.028 -320.3 -205.5 -85.6 4.4
C -1.916 0.847 -0.847 -0.005 0.025 0.050 17.1 5.4 -57.4 1.4
C -1.550 2.044 -1.497 0.032 0.007 -0.019 -489.7 -179.7 -66.9 7.8
C -0.361 2.537 -1.235 -0.026 -0.049 -0.026 460.8 441.3 -23.5 16.5
N 0.574 2.009 -0.420 0.010 0.014 -0.002 -140.2 -187.2 12.4 2.0
C 0.211 0.796 0.105 -0.014 -0.044 -0.006 191.5 331.0 -10.6 8.6
O 1.130 0.311 0.992 -0.036 0.035 0.030 22.9 -33.8 -1.1 1.0
C 2.052 -0.486 0.406 -0.020 0.070 0.041 22.0 -130.9 -79.5 6.4
C 3.002 -0.982 1.454 -0.063 0.061 0.081 503.5 136.5 -577.7 35.1
O 2.044 -0.793 -0.771 0.010 0.043 0.026 -5.5 63.0 135.6 -3.1
H -2.737 -1.855 -0.815 -0.059 0.028 -0.019 39.8 -54.7 61.0 2.5
H -2.340 -2.958 0.671 -0.072 -0.003 0.023 -32.8 -101.7 30.6 -1.7
H -0.719 -1.276 1.512 -0.037 0.047 0.047 -61.2 -63.2 -79.9 2.2
H -2.918 0.428 -1.013 -0.034 0.048 0.049 54.7 14.1 20.2 0.1
H -2.347 2.541 -2.140 -0.068 -0.018 -0.024 144.9 -49.2 85.6 5.5
H -0.027 3.590 -1.679 0.016 0.053 -0.046 -78.2 -231.4 82.9 8.7
H 3.629 -0.119 1.734 0.051 0.074 -0.082 -63.0 -39.9 73.1 6.1
H 2.602 -1.565 2.135 0.057 0.004 -0.036 -191.1 -210.2 351.6 12.2
H 3.825 -1.648 0.853 0.050 0.056 -0.036 -204.6 130.7 131.7 3.8

Sum of the work: 135.2 kJ/mol. Energy above the relaxed shape: 137.6 kJ/mol

**C=CC/C=C\[N+](=O)[O-]**

15
positions, displacements, forces, work
C 2.015 -0.917 -1.533 0.000 0.000 0.000 -0.3 -14.9 20.8 0.0
C 0.971 -0.860 -0.707 0.000 0.000 0.000 -10.3 -211.0 281.6 0.0
C -0.196 0.069 -0.897 0.000 0.000 0.000 -2.8 -9.3 19.5 0.0
C -0.233 1.089 0.202 0.000 0.000 0.000 -0.7 -0.9 0.4 0.0
C -0.868 1.053 1.372 0.000 0.000 0.000 -0.8 -2.3 -0.1 0.0
N -1.713 -0.046 1.808 0.000 0.000 0.000 0.8 4.9 -0.3 0.0
O -1.592 -1.141 1.275 0.000 0.000 0.000 -1.8 -2.0 -0.1 0.0
O -2.502 0.213 2.708 0.000 0.000 0.000 -0.4 -0.6 0.9 0.0
H 2.072 -0.286 -2.411 0.000 0.000 0.000 -4.3 1.7 1.2 0.0
H 2.832 -1.600 -1.358 0.000 0.000 0.000 1.1 0.0 -1.0 0.0
H 0.918 -1.627 0.340 -0.010 -0.127 0.175 15.6 236.8 -320.9 43.2
H -0.087 0.592 -1.847 0.000 0.000 0.000 3.1 -3.1 -0.5 0.0
H -1.120 -0.504 -0.914 0.000 0.000 0.000 0.2 0.3 -0.8 0.0
H 0.353 1.985 0.041 0.000 0.000 0.000 0.6 1.0 -0.5 0.0
H -0.860 1.851 2.095 0.000 0.000 0.000 0.3 -0.6 -0.3 0.0

Sum of the work: 43.2 kJ/mol. Energy above the relaxed shape: 52.8 kJ/mol